Enthalpies of homolysis of CP(C)C1OCCO1, calculated (gas phase, 298.15 K, ±0.5 kcal/mol)

bond: radicals formed; enthalpy of homolysis (kcal/mol)
C-H: [CH2]P(C)C1OCCO1 + [H] (hydrogen atom); 97.8
C-H: CP(C)C1O[CH]CO1 + [H] (hydrogen atom); 95.4
C-H: CP(C)[C]1OCCO1 + [H] (hydrogen atom); 89.1
C-P: [CH3] (methyl radical) + C[P]C1OCCO1; 75.8
C-P: C[P]C + [CH]1OCCO1; 66.3